Bond dissociation enthalpies of CC(C)c1cccc(NC(=O)CN(C)C)c1, calculated (isolated molecules, 298.15 K, ±3 kJ/mol)

| bond | radicals formed | bond dissociation enthalpy (kJ/mol) |
| --- | --- | --- |
| C-C | [CH3] (methyl radical) + C[CH]c1cccc(NC(=O)CN(C)C)c1 | 322 |
| C-N | C[N]CC(=O)Nc1cccc(C(C)C)c1 + [CH3] (methyl radical) | 328 |
| C-N | [CH2]C(=O)Nc1cccc(C(C)C)c1 + C[N]C | 330 |
| C-C | CC(C)c1cccc(N[C]=O)c1 + [CH2]N(C)C | 343 |
| C-N | CC(C)c1cccc([NH])c1 + CN(C)C[C]=O | 359 |
| C-H | C[C](C)c1cccc(NC(=O)CN(C)C)c1 + [H] (hydrogen atom) | 364 |
| C-H | CC(C)c1cccc(NC(=O)[CH]N(C)C)c1 + [H] (hydrogen atom) | 377 |
| C-H | [CH2]N(C)CC(=O)Nc1cccc(C(C)C)c1 + [H] (hydrogen atom) | 394 |
| N-H | CC(C)c1cccc([N]C(=O)CN(C)C)c1 + [H] (hydrogen atom) | 421 |
| C-C | C[CH]C (isopropyl radical) + CN(C)CC(=O)Nc1c[c]ccc1 | 423 |
| C-H | [CH2]C(C)c1cccc(NC(=O)CN(C)C)c1 + [H] (hydrogen atom) | 426 |
| C-H | CC(C)c1c[c]cc(NC(=O)CN(C)C)c1 + [H] (hydrogen atom) | 471 |
| C-H | CC(C)c1[c]c(NC(=O)CN(C)C)ccc1 + [H] (hydrogen atom) | 471 |
| C-H | CC(C)c1[c]ccc(NC(=O)CN(C)C)c1 + [H] (hydrogen atom) | 473 |
| C-H | CC(C)c1cc[c]c(NC(=O)CN(C)C)c1 + [H] (hydrogen atom) | 474 |
| C-N | CC(C)c1c[c]ccc1 + CN(C)CC([NH])=O | 481 |